Conformers (computed, isolated molecules, atoms numbered as in the SMILES, hydrogens last, from a machine-learned potential, ±0.4 kJ/mol)

**C[C@@H]1CC[C@@H](NC(=O)[C@@]2(C(F)(F)NC(=O)c3cccnc3)CO2)N1**

conformer  shape                                                                                                                           ΔE (kJ/mol)
1          C4-C5-N6-C7 177°; C5-N6-C7-O8 1°; N6-C7-C9-C10 134°; C7-C9-C10-F11 175°; C9-C10-N13-C14 -180°; hydrogen bond N13-H···O8 1.89 Å  0.00
2          C4-C5-N6-C7 -77°; C5-N6-C7-O8 3°; N6-C7-C9-C10 -124°; C7-C9-C10-F11 67°; C9-C10-N13-C14 178°; hydrogen bond N13-H···O8 1.95 Å   18.46
3          C4-C5-N6-C7 173°; C5-N6-C7-O8 2°; N6-C7-C9-C10 134°; C7-C9-C10-F11 66°; C9-C10-N13-C14 -82°                                     22.82
4          C4-C5-N6-C7 -148°; C5-N6-C7-O8 166°; N6-C7-C9-C10 112°; C7-C9-C10-F11 -178°; C9-C10-N13-C14 55°                                 27.38
5          C4-C5-N6-C7 -145°; C5-N6-C7-O8 174°; N6-C7-C9-C10 106°; C7-C9-C10-F11 -66°; C9-C10-N13-C14 54°                                  29.21

**C[C@@H]1CC[C@H](NC(=O)[C@@]2(C(F)(F)NC(=O)c3cccnc3)CO2)N1**

conformer  shape                                                                                                                             ΔE (kJ/mol)
1          C4-C5-N6-C7 77°; C5-N6-C7-O8 -2°; N6-C7-C9-C10 134°; C7-C9-C10-F11 -70°; C9-C10-N13-C14 -177°; hydrogen bond N13-H···O8 1.89 Å    0.00
2          C4-C5-N6-C7 74°; C5-N6-C7-O8 -2°; N6-C7-C9-C10 143°; C7-C9-C10-F11 -58°; C9-C10-N13-C14 58°                                       0.38
3          C4-C5-N6-C7 71°; C5-N6-C7-O8 6°; N6-C7-C9-C10 150°; C7-C9-C10-F11 -160°; C9-C10-N13-C14 -36°                                      6.88
4          C4-C5-N6-C7 170°; C5-N6-C7-O8 1°; N6-C7-C9-C10 149°; C7-C9-C10-F11 -161°; C9-C10-N13-C14 -37°                                     14.28
5          C4-C5-N6-C7 140°; C5-N6-C7-O8 160°; N6-C7-C9-C10 105°; C7-C9-C10-F11 -69°; C9-C10-N13-C14 -177°; hydrogen bond N13-H···O8 2.01 Å  24.97

**C[C@@H]1CC[C@H](NC(=O)[C@]2(C(F)(F)NC(=O)c3cccnc3)CO2)N1**

conformer  shape                                                                                                                             ΔE (kJ/mol)
1          C4-C5-N6-C7 179°; C5-N6-C7-O8 -8°; N6-C7-C9-C10 -147°; C7-C9-C10-F11 -84°; C9-C10-N13-C14 39°                                     0.00
2          C4-C5-N6-C7 160°; C5-N6-C7-O8 -16°; N6-C7-C9-C10 -150°; C7-C9-C10-F11 -85°; C9-C10-N13-C14 30°; hydrogen bond N6-H···O23 2.16 Å   8.27
3          C4-C5-N6-C7 75°; C5-N6-C7-O8 -1°; N6-C7-C9-C10 121°; C7-C9-C10-F11 -67°; C9-C10-N13-C14 -178°; hydrogen bond N13-H···O8 1.95 Å    12.29
4          C4-C5-N6-C7 162°; C5-N6-C7-O8 -16°; N6-C7-C9-C10 -147°; C7-C9-C10-F11 -85°; C9-C10-N13-C14 35°; hydrogen bond N6-H···O23 2.17 Å   12.67
5          C4-C5-N6-C7 85°; C5-N6-C7-O8 -2°; N6-C7-C9-C10 -136°; C7-C9-C10-F11 -178°; C9-C10-N13-C14 -148°; hydrogen bond N13-H···O8 1.96 Å  14.65

**C[C@@H]1CC[C@H](NC(=O)NC2CCCC2)C[C@@H]1Br**

conformer  shape                                                                                                                                     ΔE (kJ/mol)
1          C4-C5-N6-C7 162°; C5-N6-C7-O8 -13°; N6-C7-N9-C10 170°; C7-N9-C10-C11 -164°; C1 on C2 axial; N6 on C5 equatorial; Br17 on C16 equatorial   0.00
2          C4-C5-N6-C7 74°; C5-N6-C7-O8 11°; N6-C7-N9-C10 -171°; C7-N9-C10-C11 60°; C1 on C2 axial; N6 on C5 equatorial; Br17 on C16 equatorial      1.98
3          C4-C5-N6-C7 161°; C5-N6-C7-O8 -14°; N6-C7-N9-C10 16°; C7-N9-C10-C11 -175°; C1 on C2 axial; N6 on C5 equatorial; Br17 on C16 equatorial    3.51
4          C4-C5-N6-C7 174°; C5-N6-C7-O8 153°; N6-C7-N9-C10 -170°; C7-N9-C10-C11 -168°; C1 on C2 axial; N6 on C5 equatorial; Br17 on C16 equatorial  5.87
5          C4-C5-N6-C7 95°; C5-N6-C7-O8 163°; N6-C7-N9-C10 -173°; C7-N9-C10-C11 62°; C1 on C2 axial; N6 on C5 equatorial; Br17 on C16 equatorial     11.55